**Electron affinities of radicals, calculated (isolated molecules, 298.15 K, machine-learned potential, ±2 kJ/mol)**

radical: anion; electron affinity (kJ/mol)
[CH2]C(=O)c1cc(C=O)n[nH]1: [CH2-]C(=O)c1cc(C=O)n[nH]1; 262.3
CC(=O)C1=CC(C=O)=N[N]1: CC(=O)c1cc(C=O)n[n-]1; 405.6